Calculated positions (Å), relaxed molecules. Atoms in the order of the SMILES, hydrogens last

Positions:
C1 -2.38 -0.23 0.43
C2 -1.66 0.88 0.61
C3 -0.21 0.88 0.98
C4 0.01 1.54 2.32
F5 1.32 1.38 2.72
O6 0.55 1.62 0.04
C7 0.76 0.92 -1.18
C8 1.79 -0.15 -1.01
C9 1.61 -1.47 -1.18
C10 0.35 -2.14 -1.60
Cl11 -0.17 -3.30 -0.32
H12 -1.93 -1.21 0.54
H13 -3.42 -0.19 0.17
H14 -2.12 1.85 0.49
H15 0.16 -0.15 1.04
H16 -0.64 1.08 3.07
H17 -0.20 2.61 2.25
H18 1.13 1.67 -1.88
H19 -0.18 0.54 -1.57
H20 2.76 0.20 -0.67
H21 2.45 -2.13 -0.99
H22 0.49 -2.74 -2.49
H23 -0.47 -1.45 -1.75

Bonds of each atom but hydrogen, with their lengths:
C1: C2 1.34, H12 1.08, H13 1.07
C2: C1 1.34, C3 1.50, H14 1.08
C3: C2 1.50, C4 1.51, O6 1.42, H15 1.10
C4: C3 1.51, F5 1.38, H16 1.09, H17 1.09
F5: C4 1.38
O6: C3 1.42, C7 1.42
C7: O6 1.42, C8 1.49, H18 1.09, H19 1.09
C8: C7 1.49, C9 1.34, H20 1.09
C9: C8 1.34, C10 1.49, H21 1.09
C10: C9 1.49, Cl11 1.80, H22 1.08, H23 1.08
Cl11: C10 1.80

Double bonds: C1=C2, C8=C9

C3 [C@H]: H15, C4, O6 anticlockwise seen from C2
C8=C9 Z: C7 and C10 on the same side

SMILES: C=C[C@H](CF)OC/C=C\CCl

Positions:
C1 -0.96 -1.01 0.97
C2 -0.44 -0.81 -0.25
C3 -1.16 -1.24 -1.50
C4 0.89 -0.21 -0.46
C5 1.36 0.89 0.13
C6 0.67 1.80 1.09
Cl7 2.97 1.41 -0.27
H8 -1.94 -1.46 1.09
H9 -0.42 -0.75 1.87
H10 -0.54 -1.94 -2.07
H11 -2.10 -1.71 -1.27
H12 -1.34 -0.38 -2.14
H13 1.52 -0.70 -1.19
H14 0.78 2.83 0.76
H15 1.11 1.72 2.08
H16 -0.39 1.55 1.15

Bonds of each atom but hydrogen, with their lengths:
C1: C2 1.34, H8 1.09, H9 1.08
C2: C1 1.34, C3 1.51, C4 1.47
C3: C2 1.51, H10 1.10, H11 1.08, H12 1.09
C4: C2 1.47, C5 1.33, H13 1.08
C5: C4 1.33, C6 1.49, Cl7 1.74
C6: C5 1.49, H14 1.09, H15 1.09, H16 1.09
Cl7: C5 1.74

Double bonds: C1=C2, C4=C5

C4=C5 E: C2 and Cl7 on opposite sides

SMILES: C=C(C)/C=C(\C)Cl

Positions:
C1 -2.00 -0.93 2.72
C2 -0.68 -1.06 2.90
C3 0.24 -1.56 1.84
Br4 0.96 -3.29 2.44
C5 1.41 -0.64 1.56
C6 0.96 0.71 0.98
C7 2.12 1.65 0.74
C8 3.41 1.38 0.92
C9 0.16 0.53 -0.29
C10 -1.18 0.89 -0.35
C11 -1.92 0.70 -1.51
C12 -1.31 0.16 -2.63
C13 -2.09 0.00 -3.90
F14 -1.68 -1.05 -4.61
F15 -3.40 -0.16 -3.67
F16 -1.97 1.07 -4.70
C17 0.03 -0.19 -2.60
C18 0.76 0.00 -1.43
H19 -2.63 -0.54 3.51
H20 -2.47 -1.21 1.79
H21 -0.22 -0.78 3.84
H22 -0.31 -1.80 0.94
H23 1.97 -0.48 2.48
H24 2.08 -1.14 0.86
H25 0.30 1.19 1.71
H26 1.84 2.62 0.36
H27 3.75 0.42 1.29
H28 4.16 2.12 0.71
H29 -1.66 1.30 0.53
H30 -2.97 0.98 -1.54
H31 0.50 -0.62 -3.47
H32 1.81 -0.27 -1.41

Bonds of each atom but hydrogen, with their lengths:
C1: C2 1.34, H19 1.08, H20 1.08
C2: C1 1.34, C3 1.49, H21 1.08
C3: C2 1.49, Br4 1.97, C5 1.51, H22 1.08
Br4: C3 1.97
C5: C3 1.51, C6 1.54, H23 1.09, H24 1.09
C6: C5 1.54, C7 1.51, C9 1.51, H25 1.09
C7: C6 1.51, C8 1.33, H26 1.08
C8: C7 1.33, H27 1.08, H28 1.07
C9: C6 1.51, C10 1.39, C18 1.39
C10: C9 1.39, C11 1.39, H29 1.08
C11: C10 1.39, C12 1.38, H30 1.09
C12: C11 1.38, C13 1.50, C17 1.39
C13: C12 1.50, F14 1.33, F15 1.34, F16 1.34
F14: C13 1.33
F15: C13 1.34
F16: C13 1.34
C17: C12 1.39, C18 1.39, H31 1.08
C18: C9 1.39, C17 1.39, H32 1.08

Double bonds: C1=C2, C7=C8
Aromatic bonds: C9:C10, C9:C18, C10:C11, C11:C12, C12:C17, C17:C18

C3 [C@H]: H22, Br4, C5 anticlockwise seen from C2
C6 [C@@H]: H25, C7, C9 clockwise seen from C5

SMILES: C=C[C@H](Br)C[C@@H](C=C)c1ccc(C(F)(F)F)cc1

Positions:
C1 2.42 1.41 1.42
S2 0.89 1.62 2.34
O3 0.83 0.45 3.24
N4 -0.15 1.41 1.02
C5 -0.38 0.02 0.62
C6 -1.50 -0.58 1.44
O7 -2.40 0.06 1.92
O8 -1.43 -1.92 1.52
C9 -0.74 -0.04 -0.85
C10 -0.84 -1.41 -1.55
C11 -0.18 -0.77 -2.79
C12 0.36 0.35 -1.87
H13 2.49 2.18 0.66
H14 3.23 1.50 2.14
H15 2.44 0.41 0.98
H16 -1.04 1.83 1.27
H17 0.52 -0.57 0.80
H18 -2.19 -2.21 2.03
H19 -1.64 0.55 -1.03
H20 -1.83 -1.86 -1.66
H21 -0.18 -2.14 -1.08
H22 0.54 -1.36 -3.35
H23 -0.93 -0.38 -3.48
H24 0.37 1.37 -2.24
H25 1.34 0.09 -1.48

Bonds of each atom but hydrogen, with their lengths:
C1: S2 1.80, H13 1.08, H14 1.09, H15 1.09
S2: C1 1.80, O3 1.48, N4 1.69
O3: S2 1.48
N4: S2 1.69, C5 1.46, H16 1.02
C5: N4 1.46, C6 1.51, C9 1.51, H17 1.09
C6: C5 1.51, O7 1.20, O8 1.34
O7: C6 1.20
O8: C6 1.34, H18 0.96
C9: C5 1.51, C10 1.54, C12 1.55, H19 1.09
C10: C9 1.54, C11 1.54, H20 1.09, H21 1.09
C11: C10 1.54, C12 1.55, H22 1.09, H23 1.09
C12: C9 1.55, C11 1.55, H24 1.09, H25 1.09

Double bonds: S2=O3, C6=O7

C5 [C@@H]: H17, C6, C9 clockwise seen from N4

SMILES: C[S@](=O)N[C@@H](C(=O)O)C1CCC1

Positions:
C1 0.84 3.80 -1.12
C2 1.42 2.64 -0.80
C3 1.03 1.80 0.37
C4 0.40 0.47 -0.06
N5 -0.85 0.75 -0.75
C6 0.11 -0.40 1.16
C7 -0.44 -1.73 0.80
C8 -1.68 -2.26 0.83
C9 -1.57 -3.58 0.28
C10 -0.27 -3.74 -0.05
O11 0.44 -2.62 0.26
H12 0.04 4.21 -0.52
H13 1.15 4.37 -1.99
H14 2.22 2.26 -1.43
H15 1.91 1.59 0.98
H16 0.30 2.34 0.99
H17 1.13 -0.06 -0.69
H18 -1.27 -0.12 -1.08
H19 -0.69 1.34 -1.55
H20 1.03 -0.53 1.73
H21 -0.61 0.12 1.79
H22 -2.57 -1.78 1.20
H23 -2.36 -4.31 0.15
H24 0.29 -4.55 -0.48

Bonds of each atom but hydrogen, with their lengths:
C1: C2 1.34, H12 1.08, H13 1.09
C2: C1 1.34, C3 1.49, H14 1.09
C3: C2 1.49, C4 1.53, H15 1.09, H16 1.10
C4: C3 1.53, N5 1.45, C6 1.53, H17 1.10
N5: C4 1.45, H18 1.02, H19 1.01
C6: C4 1.53, C7 1.48, H20 1.09, H21 1.09
C7: C6 1.48, C8 1.35, O11 1.36
C8: C7 1.35, C9 1.43, H22 1.08
C9: C8 1.43, C10 1.35, H23 1.08
C10: C9 1.35, O11 1.36, H24 1.07
O11: C7 1.36, C10 1.36

Double bond: C1=C2
Aromatic bonds: C7:C8, C7:O11, C8:C9, C9:C10, C10:O11

C4 [C@H]: H17, N5, C6 anticlockwise seen from C3

SMILES: C=CC[C@H](N)Cc1ccco1

Positions:
C1 1.84 -0.20 -1.52
O2 1.44 0.19 -0.21
C3 0.09 0.62 -0.13
O4 -0.20 1.63 -1.03
C5 -0.10 1.09 1.32
S6 0.82 2.58 1.81
C7 2.44 1.88 2.07
O8 0.92 3.45 0.59
C9 -0.86 -0.55 -0.38
C10 -2.03 -0.37 -1.10
C11 -2.90 -1.44 -1.29
C12 -2.61 -2.68 -0.75
C13 -1.43 -2.86 -0.03
C14 -0.56 -1.80 0.16
H15 2.87 -0.53 -1.43
H16 1.22 -1.03 -1.88
H17 1.77 0.63 -2.21
H18 0.23 2.44 -0.70
H19 -1.15 1.35 1.45
H20 0.15 0.31 2.03
H21 3.08 2.71 2.35
H22 2.38 1.17 2.90
H23 2.78 1.39 1.17
H24 -2.25 0.60 -1.52
H25 -3.81 -1.29 -1.85
H26 -3.29 -3.51 -0.90
H27 -1.19 -3.83 0.38
H28 0.36 -1.94 0.70

Bonds of each atom but hydrogen, with their lengths:
C1: O2 1.42, H15 1.09, H16 1.10, H17 1.08
O2: C1 1.42, C3 1.42
C3: O2 1.42, O4 1.38, C5 1.54, C9 1.53
O4: C3 1.38, H18 0.97
C5: C3 1.54, S6 1.82, H19 1.09, H20 1.08
S6: C5 1.82, C7 1.78, O8 1.50
C7: S6 1.78, H21 1.08, H22 1.09, H23 1.08
O8: S6 1.50
C9: C3 1.53, C10 1.39, C14 1.39
C10: C9 1.39, C11 1.39, H24 1.08
C11: C10 1.39, C12 1.38, H25 1.08
C12: C11 1.38, C13 1.39, H26 1.08
C13: C12 1.39, C14 1.38, H27 1.08
C14: C9 1.39, C13 1.38, H28 1.08

Double bond: S6=O8
Aromatic bonds: C9:C10, C9:C14, C10:C11, C11:C12, C12:C13, C13:C14

SMILES: CO[C@](O)(C[S@@](C)=O)c1ccccc1

Positions:
C1 -3.07 -2.98 2.81
O2 -2.66 -3.12 1.46
C3 -1.69 -2.26 1.03
C4 -1.28 -2.42 -0.29
C5 -0.30 -1.60 -0.82
C6 0.30 -0.60 -0.05
C7 1.33 0.30 -0.68
S8 2.70 0.75 0.44
C9 3.32 -0.90 0.80
C10 0.78 1.60 -1.24
C11 1.53 2.29 -2.19
C12 1.08 3.49 -2.72
C13 -0.13 4.03 -2.29
C14 -0.88 3.35 -1.34
C15 -0.43 2.14 -0.82
C16 -0.11 -0.45 1.27
C17 -1.10 -1.27 1.82
H18 -3.51 -2.00 2.99
H19 -2.24 -3.14 3.50
H20 -3.82 -3.75 2.96
H21 -1.74 -3.20 -0.89
H22 0.01 -1.73 -1.85
H23 1.79 -0.25 -1.51
H24 2.58 -1.49 1.32
H25 4.20 -0.77 1.44
H26 3.62 -1.41 -0.12
H27 2.48 1.88 -2.52
H28 1.67 4.01 -3.45
H29 -0.48 4.97 -2.69
H30 -1.83 3.75 -1.01
H31 -1.03 1.61 -0.09
H32 0.35 0.30 1.89
H33 -1.40 -1.13 2.84

Bonds of each atom but hydrogen, with their lengths:
C1: O2 1.42, H18 1.09, H19 1.09, H20 1.09
O2: C1 1.42, C3 1.37
C3: O2 1.37, C4 1.39, C17 1.40
C4: C3 1.39, C5 1.38, H21 1.09
C5: C4 1.38, C6 1.40, H22 1.08
C6: C5 1.40, C7 1.51, C16 1.39
C7: C6 1.51, S8 1.83, C10 1.52, H23 1.10
S8: C7 1.83, C9 1.80
C9: S8 1.80, H24 1.08, H25 1.10, H26 1.09
C10: C7 1.52, C11 1.39, C15 1.39
C11: C10 1.39, C12 1.39, H27 1.09
C12: C11 1.39, C13 1.39, H28 1.07
C13: C12 1.39, C14 1.39, H29 1.08
C14: C13 1.39, C15 1.39, H30 1.08
C15: C10 1.39, C14 1.39, H31 1.08
C16: C6 1.39, C17 1.40, H32 1.08
C17: C3 1.40, C16 1.40, H33 1.07

Aromatic bonds: C3:C4, C3:C17, C4:C5, C5:C6, C6:C16, C10:C11, C10:C15, C11:C12, C12:C13, C13:C14, C14:C15, C16:C17

C7 [C@H]: H23, S8, C10 anticlockwise seen from C6

SMILES: COc1ccc([C@H](SC)c2ccccc2)cc1